Electron affinities of radicals (calculated, gas phase, 298.15 K, machine-learned potential, ±1.9 kJ/mol)

radical,anion,electron affinity (kJ/mol)
CCSC[N]C(C)=O,CCSC[N-]C(C)=O,284
[CH2]C(=O)NCSCC,[CH2-]C(=O)NCSCC,181